## Conformers of COC(=O)CC(=O)Nc1cccc([N+](=O)[O-])c1 (computed, isolated molecules, atoms numbered as in the SMILES, hydrogens last, from a machine-learned potential, ±0.4 kJ/mol)

| conformer | shape | ΔE (kJ/mol) |
| --- | --- | --- |
| 1 | C1-O2-C3-O4 0°; O2-C3-C5-C6 -142°; C3-C5-C6-O7 152°; C5-C6-N8-C9 -178°; C6-N8-C9-C10 3°; hydrogen bond N8-H···O4 1.91 Å | 0.00 |
| 2 | C1-O2-C3-O4 -1°; O2-C3-C5-C6 154°; C3-C5-C6-O7 -160°; C5-C6-N8-C9 179°; C6-N8-C9-C10 -5°; hydrogen bond N8-H···O4 1.88 Å | 0.00 |
| 3 | C1-O2-C3-O4 -1°; O2-C3-C5-C6 152°; C3-C5-C6-O7 -158°; C5-C6-N8-C9 178°; C6-N8-C9-C10 175°; hydrogen bond N8-H···O4 1.89 Å | 2.46 |
| 4 | C1-O2-C3-O4 0°; O2-C3-C5-C6 -172°; C3-C5-C6-O7 173°; C5-C6-N8-C9 -180°; C6-N8-C9-C10 -178°; hydrogen bond N8-H···O4 1.86 Å | 2.96 |
| 5 | C1-O2-C3-O4 -2°; O2-C3-C5-C6 -72°; C3-C5-C6-O7 -134°; C5-C6-N8-C9 179°; C6-N8-C9-C10 0° | 10.72 |